Molecules in contact (computed, gas phase, best geometry found, against the relaxed molecules far apart, ±0.1 kcal/mol)

pair: energy gained on contact (kcal/mol); closest contact
Clc1ccco1 with NC=O: 4.4; H···O 2.30 Å
O=CC(=O)[SiH3] with ClC(Cl)Cl: 5.1; O···H 2.30 Å
C[C@@H](F)Cl with OC=O: 6.0; H···O 2.26 Å
CCO[SiH2]CCl with c1cc[nH]c1: 7.6; O···H 2.16 Å